**Geometry and vibrations of C=CC(=O)OCCF, C5H7FO2, calculated (isolated molecules, Å, at the energy minimum)**

Frequencies (harmonic, cm-1): 58, 82, 103, 158, 230, 286, 383, 460, 507, 549, 674, 827, 852, 890, 939, 993, 1014, 1081, 1084, 1114, 1151, 1230, 1284, 1327, 1333, 1407, 1437, 1449, 1478, 1513, 1684, 1781, 3068, 3084, 3135, 3153, 3159, 3212, 3260
Zero-point energy: 307.6 kJ/mol
Entropy at 298.15 K (vibrations below 60 cm^-1 counted as 60): 380.8 J/(mol K)
Rotational constants (GHz): 4.890, 1.031, 0.982

15
C5H7FO2
C 0.740 -1.746 2.437
C 1.098 -1.121 1.317
C 0.065 -0.632 0.377
O -1.127 -0.747 0.522
O 0.634 -0.031 -0.685
C -0.283 0.472 -1.662
C -0.859 1.801 -1.260
F 0.132 2.768 -1.270
H -0.307 -1.893 2.662
H 1.478 -2.113 3.134
H 2.130 -0.948 1.048
H 0.301 0.577 -2.572
H -1.090 -0.244 -1.811
H -1.285 1.759 -0.260
H -1.628 2.097 -1.975